# Enthalpies of isomers, calculated (gas phase, 298.15 K)

## C7H7NO3 (±0.009 eV)

isomer                         enthalpy above the lowest of these (eV)
c1c([C@@H]2CO2)noc1[C@@H]1CO1  0.000
c1c([C@@H]2CO2)noc1[C@H]1CO1   0.009

## C14H12FNO (±0.03 eV)

isomer                              enthalpy above the lowest of these (eV)
Nc1ccc(C(=O)Cc2ccc(F)cc2)cc1        0.000
O[C@@H](/C=C/c1ccncc1)c1ccc(F)cc1   0.998
Fc1ccc(C/N=C/Oc2ccccc2)cc1          1.009
Fc1ccc([C@@H]2N[C@H]2Oc2ccccc2)cc1  1.585

## C8H15F (±0.008 eV)

isomer                 enthalpy above the lowest of these (eV)
CC[C@@H]1CCCC[C@H]1F   0.000
CC[C@@H]1CCCC[C@@H]1F  0.009

## C5H11NO2 (±0.016 eV)

isomer                 enthalpy above the lowest of these (eV)
CC[C@@H](N)CC(=O)O     0.000
CC(=O)CC[C@@H](N)O     0.595
NC[C@@H]1C[C@H](O)CO1  1.090
N[C@@H](CC=O)CCO       1.192
COCNCC(C)=O            1.494

## C10H9F3O2S (±0.011 eV)

isomer                        enthalpy above the lowest of these (eV)
C=C(CO/C=C\c1cccs1)OC(F)(F)F  0.000
C=C(CO/C=C/c1cccs1)OC(F)(F)F  0.022

## C5H9NS (±0.007 eV)

isomer       enthalpy above the lowest of these (eV)
C=CCN/C=C\S  0.000
C=CCN/C=C/S  0.088